Enthalpies of isomers of C7H7NO3 (calculated, gas phase, 298.15 K, machine-learned potential, ±0.9 kJ/mol)

| isomer | ΔH relative to the lowest isomer listed (kJ/mol) |
| --- | --- |
| N#CCCC(=O)/C=C/C(=O)O | 0 |
| N#CCCC(=O)/C=C\C(=O)O | 10 |